Computed geometry and vibrations (gas phase, Å, at the energy minimum)

**C#C[C@@H]1CCC[C@@H]1OC, C8H12O**

21
C#C[C@@H]1CCC[C@@H]1OC
C 2.0193 1.7405 -0.8624
C 1.1102 0.9487 -0.8879
C -0.0118 0.0128 -0.9057
C -1.3566 0.7407 -1.0416
C -1.6310 1.3054 0.3646
C -0.8363 0.4061 1.3349
C -0.2003 -0.6736 0.4662
O 0.9571 -1.1632 1.0856
C 1.5731 -2.1986 0.3530
H 2.8247 2.4313 -0.8410
H 0.1383 -0.7118 -1.7064
H -1.3366 1.5039 -1.8158
H -2.1180 0.0072 -1.3110
H -2.6963 1.3111 0.5854
H -1.2812 2.3334 0.4303
H -0.0290 0.9593 1.8120
H -1.4526 -0.0272 2.1190
H -0.9044 -1.5024 0.3034
H 0.8580 -2.9941 0.1192
H 2.3652 -2.6037 0.9757
H 2.0081 -1.8258 -0.5776

Frequencies (harmonic, cm-1): 64, 87, 124, 136, 211, 223, 267, 356, 438, 463, 573, 640, 650, 654, 668, 799, 830, 861, 908, 971, 997, 1035, 1036, 1076, 1143, 1167, 1180, 1187, 1216, 1238, 1246, 1288, 1301, 1320, 1343, 1347, 1388, 1401, 1481, 1492, 1498, 1502, 1516, 1519, 2170, 2963, 2997, 3052, 3060, 3070, 3074, 3079, 3108, 3122, 3133, 3141, 3465
Zero-point energy: 4.977 eV
Entropy at 298.15 K (vibrations below 60 cm^-1 counted as 60): 398.1 J/(mol K)
Rotational constants (GHz): 2.093, 1.533, 1.133

**C#C[C@@H]1CCC[C@H]1OC, C8H12O**

21
C#C[C@@H]1CCC[C@H]1OC
C 1.9611 0.3044 -2.4580
C 1.3580 0.3942 -1.4171
C 0.6274 0.4651 -0.1583
C 1.4809 0.1373 1.0802
C 0.4428 -0.3034 2.1056
C -0.4701 -1.2019 1.2744
C -0.5998 -0.4979 -0.0766
O -1.8209 0.2147 -0.0915
C -2.1036 0.7604 -1.3620
H 2.4933 0.2357 -3.3737
H 0.2252 1.4742 -0.0387
H 2.1528 -0.6907 0.8480
H 2.0879 0.9852 1.3918
H 0.8783 -0.8116 2.9637
H -0.1138 0.5617 2.4704
H 0.0115 -2.1704 1.1296
H -1.4533 -1.3701 1.7076
H -0.5894 -1.2035 -0.9132
H -2.1567 -0.0276 -2.1194
H -3.0655 1.2590 -1.2900
H -1.3461 1.4852 -1.6730

Frequencies (harmonic, cm-1): 33, 120, 147, 163, 214, 258, 300, 392, 435, 504, 511, 540, 634, 642, 648, 822, 874, 903, 936, 961, 980, 1027, 1053, 1094, 1108, 1140, 1168, 1188, 1207, 1240, 1250, 1289, 1308, 1320, 1340, 1354, 1376, 1399, 1482, 1484, 1498, 1502, 1512, 1516, 2169, 3000, 3018, 3043, 3050, 3054, 3057, 3059, 3110, 3116, 3127, 3142, 3463
Zero-point energy: 4.977 eV
Entropy at 298.15 K (vibrations below 60 cm^-1 counted as 60): 392.2 J/(mol K)
Rotational constants (GHz): 1.833, 1.648, 0.981